Reaction energies (calculated, isolated molecules, 298.15 K, ±0.019 to 0.04 eV)

reaction: ΔH (eV); Gibbs energy of reaction (eV)
O=C(O)CC(=O)c1cccc(Br)c1 -> CC(=O)c1cccc(Br)c1 + O=C=O (carbon dioxide): -0.435; -0.922
O=C(O)CC(=O)c1cccc(Br)c1 + CN (methylamine) -> CNC(=O)CC(=O)c1cccc(Br)c1 + O (water): -0.416; -0.389
O=C(O)CC(=O)c1cccc(Br)c1 + CO (methanol) -> COC(=O)CC(=O)c1cccc(Br)c1 + O (water): -0.239; -0.185
O=C(O)CC(=O)c1cccc(Br)c1 + CN (methylamine) -> CN=C(CC(=O)O)c1cccc(Br)c1 + O (water): -0.097; -0.042
O=C(O)CC(=O)c1cccc(Br)c1 + O[N+](=O)[O-] (nitric acid) -> O=C(O)CC(=O)c1ccc([N+](=O)[O-])c(Br)c1 + O (water): -0.950; -0.893
O=C(O)CC(=O)c1cccc(Br)c1 + O[N+](=O)[O-] (nitric acid) -> O=C(O)CC(=O)c1cc(Br)cc([N+](=O)[O-])c1 + O (water): -1.210; -1.151
O=C(O)CC(=O)c1cccc(Br)c1 + NO (hydroxylamine) -> O=C(O)CC(=NO)c1cccc(Br)c1 + O (water): -0.488; -0.423
O=C(O)CC(=O)c1cccc(Br)c1 + Cl (hydrogen chloride) -> O=C(O)CC(=O)c1cccc(Cl)c1 + Br (hydrogen bromide): 0.044; 0.043
SC1C=CC=C1 + [H][H] (hydrogen) -> SC1C=CCC1: -1.122; -0.746
SC1C=CC=C1 + Br (hydrogen bromide) -> SC1C=CC(Br)C1: -0.661; -0.190
SC1C=CC=C1 + O (water) -> OC1CC=CC1S: -0.354; 0.148
SC1C=CC=C1 + O (water) -> OC1C=CC(S)C1: -0.318; 0.179
SC1C=CC=C1 + ClCl (chlorine) -> SC1(Cl)C=CC=C1 + Cl (hydrogen chloride): -1.125; -1.097
SC1C=CC=C1 + Cl (hydrogen chloride) -> SC1C=CC(Cl)C1: -0.553; -0.082
SC1C=CC=C1 + Cl (hydrogen chloride) -> SC1C=CCC1Cl: -0.527; -0.062
SC1C=CC=C1 + C=C (ethylene) -> SC1C2C=CC1CC2: -1.167; -0.570
CSC1CCN(NC(C)=O)C1 + OO (hydrogen peroxide) -> CC(=O)NN1CCC(S(C)=O)C1 + O (water): -2.295; -2.211
CSC1CCN(NC(C)=O)C1 + O (water) -> CC(=O)O (acetic acid) + CSC1CCN(N)C1: 0.174; 0.108
CSC1CCN(NC(C)=O)C1 + ClCl (chlorine) -> CSC1(Cl)CCN(NC(C)=O)C1 + Cl (hydrogen chloride): -1.309; -1.260
CSC1CCN(NC(C)=O)C1 + ClCl (chlorine) -> CSC1CCN(NC(C)=O)C1Cl + Cl (hydrogen chloride): -1.448; -1.433
CSC1CCN(NC(C)=O)C1 + C (methane) -> CC (ethane) + CSC1CCN(NC=O)C1: 0.391; 0.348
O=CCNS(=O)(=O)CO -> O=CCNS(=O)(=O)C=O + [H][H] (hydrogen): 1.159; 0.735
O=CCNS(=O)(=O)CO + ClCl (chlorine) -> O=CC(Cl)NS(=O)(=O)CO + Cl (hydrogen chloride): -1.171; -1.170
O=CCNS(=O)(=O)CO + OO (hydrogen peroxide) -> O=C(O)CNS(=O)(=O)CO + O (water): -3.723; -3.704
O=CCNS(=O)(=O)CO + C (methane) -> C=O (formaldehyde) + CCNS(=O)(=O)CO: 0.431; 0.331
O=CCNS(=O)(=O)CO + C (methane) -> CC=O (acetaldehyde) + CNS(=O)(=O)CO: 0.154; 0.013
O=CCNS(=O)(=O)CO + ClCl (chlorine) -> O=CCNS(=O)(=O)C(O)Cl + Cl (hydrogen chloride): -1.259; -1.213
O=CCNS(=O)(=O)CO + CN (methylamine) -> CN=CCNS(=O)(=O)CO + O (water): -0.279; -0.228
O=CCNS(=O)(=O)CO + [H][H] (hydrogen) -> O=S(=O)(CO)NCCO: -0.786; -0.406
Cc1ccc(CC(=O)C=C(O)C#N)cc1 + ClCl (chlorine) -> Cc1ccc(CC(=O)C=C(O)C#N)cc1Cl + Cl (hydrogen chloride): -1.292; -1.230
Cc1ccc(CC(=O)C=C(O)C#N)cc1 + CN (methylamine) -> CN=C(C=C(O)C#N)Cc1ccc(C)cc1 + O (water): -0.133; -0.073
Cc1ccc(CC(=O)C=C(O)C#N)cc1 + O (water) -> Cc1ccc(CC(O)(O)C=C(O)C#N)cc1: -0.009; 0.492
Cc1ccc(CC(=O)C=C(O)C#N)cc1 + O (water) -> Cc1ccc(CC(=O)CC(O)(O)C#N)cc1: -0.250; 0.232
Cc1ccc(CC(=O)C=C(O)C#N)cc1 + BrBr (bromine) -> Cc1ccc(CC(=O)C(Br)C(O)(Br)C#N)cc1: -0.531; -0.012
Cc1ccc(CC(=O)C=C(O)C#N)cc1 + C (methane) -> C#N (hydrogen cyanide) + CC(O)=CC(=O)Cc1ccc(C)cc1: -0.019; -0.046
Cc1ccc(CC(=O)C=C(O)C#N)cc1 + Cl (hydrogen chloride) -> Cc1ccc(CC(=O)CC(O)(Cl)C#N)cc1: -0.103; 0.363
Cc1ccc(CC(=O)C=C(O)C#N)cc1 + C#N (hydrogen cyanide) -> Cc1ccc(CC(O)(C#N)C=C(O)C#N)cc1: -0.124; 0.360
CC(C)(C)C(C)(C)CS(C)(=O)=O + ClCl (chlorine) -> CC(C)(C)C(C)(CCl)CS(C)(=O)=O + Cl (hydrogen chloride): -1.202; -1.164
CC(C)(C)C(C)(C)CS(C)(=O)=O + ClCl (chlorine) -> CC(C)(C)C(C)(C)CS(=O)(=O)CCl + Cl (hydrogen chloride): -1.014; -0.971
CC(C)(C)C(C)(C)CS(C)(=O)=O + C (methane) -> CC (ethane) + CC(C)C(C)(C)CS(C)(=O)=O: 0.099; 0.016